Relaxed molecules, calculated positions (nm). Atoms in the order of the SMILES, hydrogens last

## CN(/C=C\S(C)(=O)=O)CCl

20
CN(/C=C\S(C)(=O)=O)CCl
C 0.0998 -0.0305 -0.2652
N 0.0789 -0.0325 -0.1210
C 0.0749 0.0889 -0.0580
C 0.0437 0.1313 0.0665
S 0.0017 0.0494 0.2147
C -0.1737 0.0303 0.2098
O 0.0320 0.1419 0.3199
O 0.0595 -0.0823 0.2176
C 0.0141 -0.1480 -0.0719
Cl -0.1639 -0.1504 -0.1151
H 0.0057 -0.0172 -0.3189
H 0.1680 0.0500 -0.2909
H 0.1446 -0.1248 -0.2957
H 0.1068 0.1685 -0.1241
H 0.0544 0.2373 0.0844
H -0.2012 -0.0319 0.1251
H -0.2009 -0.0177 0.3037
H -0.2191 0.1287 0.2028
H 0.0196 -0.1548 0.0358
H 0.0549 -0.2364 -0.1194

Bonds of each atom but hydrogen, with their lengths:
C1: N2 0.1457, H11 0.1092, H12 0.1086, H13 0.1088
N2: C1 0.1457, C3 0.1368, C9 0.1412
C3: N2 0.1368, C4 0.1352, H14 0.1083
C4: C3 0.1352, S5 0.1745, H15 0.1080
S5: C4 0.1745, C6 0.1765, O7 0.1433, O8 0.1439
C6: S5 0.1765, H16 0.1086, H17 0.1089, H18 0.1086
O7: S5 0.1433
O8: S5 0.1439
C9: N2 0.1412, Cl10 0.1832, H19 0.1081, H20 0.1083
Cl10: C9 0.1832

Double bonds: C3=C4, S5=O7, S5=O8

## C=C[SiH3]

9
C=C[SiH3]
C 0.1523 0.0187 -0.0123
C 0.0378 -0.0403 -0.0482
Si -0.1252 0.0033 0.0288
H 0.2471 -0.0071 -0.0575
H 0.1547 0.0954 0.0643
H 0.0421 -0.1164 -0.1255
H -0.2201 0.0520 -0.0733
H -0.1029 0.1088 0.1294
H -0.1858 -0.1145 0.0939

Bonds of each atom but hydrogen, with their lengths:
C1: C2 0.1337, H4 0.1081, H5 0.1084
C2: C1 0.1337, Si3 0.1855, H6 0.1086
Si3: C2 0.1855, H7 0.1477, H8 0.1475, H9 0.1476

Double bond: C1=C2

## C[Si](C)(C)[C@H](Cl)Cc1ccc(Cl)cc1

30
C[Si](C)(C)[C@H](Cl)Cc1ccc(Cl)cc1
C 0.1474 -0.0430 0.1060
Si 0.0105 0.0718 0.1609
C -0.1325 -0.0241 0.2324
C 0.0797 0.1911 0.2862
C -0.0540 0.1721 0.0122
Cl -0.1548 0.3079 0.0770
C -0.1391 0.0975 -0.0909
C -0.0628 -0.0141 -0.1572
C -0.1015 -0.1469 -0.1408
C -0.0290 -0.2508 -0.1980
C 0.0841 -0.2210 -0.2727
Cl 0.1762 -0.3494 -0.3432
C 0.1241 -0.0894 -0.2921
C 0.0501 0.0130 -0.2345
H 0.1904 -0.0923 0.1935
H 0.2277 0.0121 0.0567
H 0.1127 -0.1201 0.0374
H -0.1023 -0.0744 0.3244
H -0.1684 -0.1004 0.1633
H -0.2157 0.0423 0.2562
H 0.0029 0.2574 0.3254
H 0.1583 0.2530 0.2425
H 0.1235 0.1360 0.3697
H 0.0295 0.2213 -0.0381
H -0.1738 0.1690 -0.1659
H -0.2278 0.0575 -0.0417
H -0.1894 -0.1700 -0.0820
H -0.0592 -0.3537 -0.1849
H 0.2119 -0.0681 -0.3514
H 0.0813 0.1155 -0.2500

Bonds of each atom but hydrogen, with their lengths:
C1: Si2 0.1869, H15 0.1093, H16 0.1092, H17 0.1089
Si2: C1 0.1869, C3 0.1864, C4 0.1863, C5 0.1906
C3: Si2 0.1864, H18 0.1091, H19 0.1090, H20 0.1091
C4: Si2 0.1863, H21 0.1088, H22 0.1092, H23 0.1092
C5: Si2 0.1906, Cl6 0.1811, C7 0.1531, H24 0.1092
Cl6: C5 0.1811
C7: C5 0.1531, C8 0.1506, H25 0.1093, H26 0.1090
C8: C7 0.1506, C9 0.1393, C14 0.1395
C9: C8 0.1393, C10 0.1390, H27 0.1082
C10: C9 0.1390, C11 0.1388, H28 0.1080
C11: C10 0.1388, Cl12 0.1730, C13 0.1389
Cl12: C11 0.1730
C13: C11 0.1389, C14 0.1389, H29 0.1081
C14: C8 0.1395, C13 0.1389, H30 0.1083

Aromatic bonds: C8:C9, C8:C14, C9:C10, C10:C11, C11:C13, C13:C14

## C=CCC/N=C(/C[Si](C)(C)C)OC

34
C=CCC/N=C(/C[Si](C)(C)C)OC
C -0.2802 -0.0058 -0.1151
C -0.2574 -0.1177 -0.0464
C -0.2802 -0.1334 0.1006
C -0.1572 -0.1854 0.1750
N -0.0517 -0.0856 0.1775
C 0.0470 -0.0968 0.0986
C 0.1541 0.0075 0.0964
Si 0.1152 0.1507 -0.0215
C 0.2644 0.2633 -0.0236
C -0.0337 0.2410 0.0442
C 0.0820 0.0864 -0.1937
O 0.0532 -0.1997 0.0086
C 0.1769 -0.2307 -0.0537
H -0.3173 0.0834 -0.0662
H -0.2630 -0.0005 -0.2216
H -0.2194 -0.2050 -0.0986
H -0.3615 -0.2049 0.1168
H -0.3112 -0.0381 0.1438
H -0.1854 -0.2046 0.2786
H -0.1249 -0.2798 0.1306
H 0.2523 -0.0339 0.0735
H 0.1590 0.0505 0.1965
H 0.2469 0.3498 -0.0877
H 0.3528 0.2116 -0.0610
H 0.2871 0.3004 0.0765
H -0.0117 0.2874 0.1404
H -0.0659 0.3192 -0.0247
H -0.1163 0.1714 0.0591
H 0.0461 0.1674 -0.2575
H 0.1720 0.0458 -0.2401
H 0.0055 0.0087 -0.1924
H 0.1576 -0.3181 -0.1152
H 0.2116 -0.1495 -0.1173
H 0.2535 -0.2551 0.0200

Bonds of each atom but hydrogen, with their lengths:
C1: C2 0.1333, H14 0.1083, H15 0.1080
C2: C1 0.1333, C3 0.1496, H16 0.1086
C3: C2 0.1496, C4 0.1529, H17 0.1095, H18 0.1091
C4: C3 0.1529, N5 0.1452, H19 0.1091, H20 0.1092
N5: C4 0.1452, C6 0.1269
C6: N5 0.1269, C7 0.1495, O12 0.1368
C7: C6 0.1495, Si8 0.1895, H21 0.1090, H22 0.1091
Si8: C7 0.1895, C9 0.1869, C10 0.1861, C11 0.1868
C9: Si8 0.1869, H23 0.1091, H24 0.1090, H25 0.1091
C10: Si8 0.1861, H26 0.1090, H27 0.1091, H28 0.1090
C11: Si8 0.1868, H29 0.1092, H30 0.1091, H31 0.1090
O12: C6 0.1368, C13 0.1419
C13: O12 0.1419, H32 0.1086, H33 0.1088, H34 0.1091

Double bonds: C1=C2, N5=C6

## C=C[C@H](CO)O/C=C/c1ccco1

25
C=C[C@H](CO)O/C=C/c1ccco1
C 0.0146 0.3055 -0.0203
C -0.0834 0.2261 0.0221
C -0.1482 0.1218 -0.0635
C -0.2831 0.1689 -0.1151
O -0.3450 0.0712 -0.1955
O -0.1777 0.0035 0.0111
C -0.0750 -0.0792 0.0424
C 0.0548 -0.0627 0.0134
C 0.1552 -0.1596 0.0507
C 0.2901 -0.1621 0.0321
C 0.3369 -0.2840 0.0906
C 0.2274 -0.3462 0.1403
O 0.1154 -0.2720 0.1169
H 0.0570 0.2945 -0.1193
H 0.0549 0.3837 0.0425
H -0.1249 0.2376 0.1216
H -0.0848 0.0956 -0.1487
H -0.3460 0.1960 -0.0297
H -0.2686 0.2572 -0.1768
H -0.3486 -0.0094 -0.1435
H -0.1104 -0.1658 0.0963
H 0.0911 0.0249 -0.0381
H 0.3484 -0.0863 -0.0171
H 0.4381 -0.3203 0.0951
H 0.2121 -0.4387 0.1923

Bonds of each atom but hydrogen, with their lengths:
C1: C2 0.1331, H14 0.1083, H15 0.1081
C2: C1 0.1331, C3 0.1497, H16 0.1084
C3: C2 0.1497, C4 0.1519, O6 0.1429, H17 0.1094
C4: C3 0.1519, O5 0.1409, H18 0.1095, H19 0.1087
O5: C4 0.1409, H20 0.0960
O6: C3 0.1429, C7 0.1355
C7: O6 0.1355, C8 0.1340, H21 0.1080
C8: C7 0.1340, C9 0.1444, H22 0.1079
C9: C8 0.1444, C10 0.1362, O13 0.1364
C10: C9 0.1362, C11 0.1431, H23 0.1075
C11: C10 0.1431, C12 0.1354, H24 0.1076
C12: C11 0.1354, O13 0.1364, H25 0.1072
O13: C9 0.1364, C12 0.1364

Double bonds: C1=C2, C7=C8
Aromatic bonds: C9:C10, C9:O13, C10:C11, C11:C12, C12:O13

## OCC/C=C\C=C\OC(F)(F)F

21
OCC/C=C\C=C\OC(F)(F)F
O -0.2015 -0.3627 0.0396
C -0.1514 -0.2692 -0.0548
C -0.1930 -0.1308 -0.0086
C -0.1544 -0.0265 -0.1088
C -0.0549 0.0628 -0.0966
C 0.0337 0.0761 0.0174
C 0.1296 0.1685 0.0202
O 0.2130 0.1770 0.1306
C 0.3045 0.2757 0.1270
F 0.3751 0.2698 0.2379
F 0.2482 0.3963 0.1183
F 0.3872 0.2641 0.0230
H -0.1743 -0.4506 0.0129
H -0.0423 -0.2746 -0.0611
H -0.1921 -0.2888 -0.1545
H -0.1490 -0.1117 0.0891
H -0.3013 -0.1311 0.0045
H -0.2115 -0.0254 -0.2008
H -0.0378 0.1317 -0.1785
H 0.0235 0.0101 0.1025
H 0.1488 0.2392 -0.0591

Bonds of each atom but hydrogen, with their lengths:
O1: C2 0.1420, H13 0.0958
C2: O1 0.1420, C3 0.1517, H14 0.1094, H15 0.1095
C3: C2 0.1517, C4 0.1497, H16 0.1088, H17 0.1091
C4: C3 0.1497, C5 0.1343, H18 0.1083
C5: C4 0.1343, C6 0.1450, H19 0.1084
C6: C5 0.1450, C7 0.1332, H20 0.1082
C7: C6 0.1332, O8 0.1386, H21 0.1080
O8: C7 0.1386, C9 0.1346
C9: O8 0.1346, F10 0.1316, F11 0.1334, F12 0.1334
F10: C9 0.1316
F11: C9 0.1334
F12: C9 0.1334

Double bonds: C4=C5, C6=C7

## COc1ccc(C/C(CC(=O)O)=N\O)cc1

29
COc1ccc(C/C(CC(=O)O)=N\O)cc1
C 0.0380 0.1303 0.4425
O 0.0421 0.2055 0.3228
C -0.0012 0.1434 0.2099
C 0.0029 0.2200 0.0931
C -0.0392 0.1655 -0.0268
C -0.0861 0.0339 -0.0342
C -0.1284 -0.0241 -0.1665
C -0.0118 -0.0546 -0.2570
C 0.1198 -0.0973 -0.1997
C 0.1107 -0.2266 -0.1231
O 0.0128 -0.2952 -0.1105
O 0.2296 -0.2585 -0.0683
N -0.0145 -0.0474 -0.3846
O -0.1403 -0.0075 -0.4324
C -0.0896 -0.0409 0.0827
C -0.0477 0.0125 0.2048
H 0.1014 0.0417 0.4356
H -0.0641 0.1000 0.4665
H 0.0757 0.1958 0.5203
H 0.0389 0.3218 0.0992
H -0.0359 0.2259 -0.1166
H -0.1831 -0.1172 -0.1506
H -0.1950 0.0442 -0.2189
H 0.1922 -0.1102 -0.2801
H 0.1593 -0.0219 -0.1315
H 0.2162 -0.3421 -0.0217
H -0.1254 -0.0053 -0.5272
H -0.1249 -0.1431 0.0791
H -0.0524 -0.0488 0.2934

Bonds of each atom but hydrogen, with their lengths:
C1: O2 0.1414, H17 0.1092, H18 0.1092, H19 0.1085
O2: C1 0.1414, C3 0.1359
C3: O2 0.1359, C4 0.1397, C16 0.1390
C4: C3 0.1397, C5 0.1383, H20 0.1082
C5: C4 0.1383, C6 0.1399, H21 0.1083
C6: C5 0.1399, C7 0.1505, C15 0.1388
C7: C6 0.1505, C8 0.1507, H22 0.1091, H23 0.1088
C8: C7 0.1507, C9 0.1498, N13 0.1278
C9: C8 0.1498, C10 0.1506, H24 0.1090, H25 0.1091
C10: C9 0.1506, O11 0.1202, O12 0.1348
O11: C10 0.1202
O12: C10 0.1348, H26 0.0966
N13: C8 0.1278, O14 0.1404
O14: N13 0.1404, H27 0.0960
C15: C6 0.1388, C16 0.1397, H28 0.1082
C16: C3 0.1390, C15 0.1397, H29 0.1078

Double bonds: C8=N13, C10=O11
Aromatic bonds: C3:C4, C3:C16, C4:C5, C5:C6, C6:C15, C15:C16

## FCBCCc1ccccc1

23
FCBCCc1ccccc1
F 0.2668 -0.1377 -0.2499
C 0.1696 -0.2174 -0.1888
B 0.1249 -0.1677 -0.0481
C 0.1842 -0.0400 0.0178
C 0.1047 0.0193 0.1348
C -0.0303 0.0683 0.0897
C -0.0420 0.1887 0.0200
C -0.1653 0.2322 -0.0271
C -0.2793 0.1554 -0.0055
C -0.2690 0.0355 0.0640
C -0.1453 -0.0075 0.1110
H 0.0828 -0.2215 -0.2557
H 0.2087 -0.3196 -0.1839
H 0.0454 -0.2369 0.0083
H 0.2842 -0.0713 0.0520
H 0.2048 0.0360 -0.0580
H 0.1602 0.1018 0.1798
H 0.0915 -0.0564 0.2121
H 0.0463 0.2490 0.0029
H -0.1725 0.3259 -0.0807
H -0.3753 0.1891 -0.0420
H -0.3572 -0.0245 0.0818
H -0.1380 -0.1009 0.1653

Bonds of each atom but hydrogen, with their lengths:
F1: C2 0.1398
C2: F1 0.1398, B3 0.1558, H12 0.1097, H13 0.1095
B3: C2 0.1558, C4 0.1555, H14 0.1195
C4: B3 0.1555, C5 0.1534, H15 0.1102, H16 0.1093
C5: C4 0.1534, C6 0.1505, H17 0.1091, H18 0.1090
C6: C5 0.1505, C7 0.1396, C11 0.1394
C7: C6 0.1396, C8 0.1390, H19 0.1083
C8: C7 0.1390, C9 0.1391, H20 0.1082
C9: C8 0.1391, C10 0.1390, H21 0.1081
C10: C9 0.1390, C11 0.1391, H22 0.1081
C11: C6 0.1394, C10 0.1391, H23 0.1083

Aromatic bonds: C6:C7, C6:C11, C7:C8, C8:C9, C9:C10, C10:C11